**Calculated acidities of CC(=O)NC(CCC1CC1)CC(N)=O (gas phase, 298.15 K, ±0.6 kcal/mol)**

ion formed: atom; deprotonation enthalpy (kcal/mol)
- CC(=O)NC(CCC1CC1)CC([NH-])=O: N; 346.5
- CC(=O)[N-]C(CCC1CC1)CC(N)=O: N; 347.6
- CC(=O)NC([CH-]C(N)=O)CCC1CC1: C; 360.9
- [CH2-]C(=O)NC(CCC1CC1)CC(N)=O: C; 362.5